## Reaction enthalpies from bond strengths (calculated, isolated molecules, 298.15 K, bond dissociation enthalpies in kJ/mol, ±2 kJ/mol)

CSC1CCN(C=O)C(=O)C1 + hydrogen ([H][H]) -> formaldehyde (C=O) + CSC1CCNC(=O)C1; broken C-N in CSC1CCN(C=O)C(=O)C1 416.3, H-H in hydrogen ([H][H]) 435.4; formed C-H in formaldehyde (C=O) 368.5, N-H in CSC1CCNC(=O)C1 451.2; ΔH 851.7 - 819.7 = 32.0 kJ/mol

CSC1CCN(Cc2ccccc2)C(=O)C1 + methane (C) -> CCN1CCC(SC)CC1=O + benzene (c1ccccc1); broken C-C in CSC1CCN(Cc2ccccc2)C(=O)C1 405.8, C-H in methane (C) 438.0; formed C-C in CCN1CCC(SC)CC1=O 348.9, C-H in benzene (c1ccccc1) 471.0; ΔH 843.8 - 819.9 = 23.9 kJ/mol